# Calculated isomers (gas phase, 298.15 K, ±0.2 kcal/mol)

## C8H13NO

isomer: relative enthalpy (kcal/mol)
C=C(C)C/C(=N\O)C(=C)C: 0.0
C=C(C)C/C(=N/O)C(=C)C: 3.3

## C8H13NO3

NC(=O)[C@H]1CC[C@H](CC(=O)O)C1: 1.5
NC(=O)[C@H]1CC[C@@H](CC(=O)O)C1: 0.0

## C14H14O4

C=C/C=C(\C(=O)C(=O)OC)c1ccc(OC)cc1: 1.4
C=C/C=C(/C(=O)C(=O)OC)c1ccc(OC)cc1: 0.0

## C19H25FO2

O=C(c1ccccc1)[C@H]1CC[C@H](F)[C@H]1[C@H](O)C1CCCCC1: 2.7
O=C(c1ccccc1)[C@H]1CC[C@H](F)[C@@H]1[C@@H](O)C1CCCCC1: 1.6
O=C(c1ccccc1)[C@H]1CC[C@@H](F)[C@H]1[C@@H](O)C1CCCCC1: 4.7
O=C(c1ccccc1)[C@H]1CC[C@H](F)[C@@H]1[C@H](O)C1CCCCC1: 0.0